Effects of one substituent (calculated, isolated molecules, 298.15 K, ±2 kJ/mol)

Addition of methanol to the carbonyl group with CO:

| substituent | molecule | product | reaction enthalpy (kJ/mol) |
| --- | --- | --- | --- |
| chloro | N#CCC(=O)CC(O)Cl | COC(O)(CC#N)CC(O)Cl | -54.7 |
| H | N#CCC(=O)CCO | COC(O)(CC#N)CCO | -52.6 |
| carbamoyl | N#CCC(=O)CC(O)C(N)=O | COC(O)(CC#N)CC(O)C(N)=O | -52.6 |
| ethynyl | C#CC(O)CC(=O)CC#N | C#CC(O)CC(O)(CC#N)OC | -52.5 |
| 2-furyl | N#CCC(=O)CC(O)c1ccco1 | COC(O)(CC#N)CC(O)c1ccco1 | -48.4 |
| cyanomethyl | N#CCC(=O)CC(O)CC#N | COC(O)(CC#N)CC(O)CC#N | -44.1 |

Bond dissociation enthalpy:

| substituent | molecule | product | bond dissociation enthalpy (kJ/mol) |
| --- | --- | --- | --- |
| ethynyl | C#CC(C)(C)CNC(C)=O | C#C[C](C)C + [CH2]NC(C)=O | 300.7 |
| methoxycarbonyl | COC(=O)C(C)(C)CNC(C)=O | COC(=O)[C](C)C + [CH2]NC(C)=O | 319.5 |
| dimethylamino | CC(=O)NCC(C)(C)N(C)C | [CH2]NC(C)=O + C[C](C)N(C)C | 319.6 |
| amino | CC(=O)NCC(C)(C)N | [CH2]NC(C)=O + C[C](C)N | 326.6 |
| tert-butyl | CC(=O)NCC(C)(C)C(C)(C)C | [CH2]NC(C)=O + C[C](C)C(C)(C)C | 327.1 |
| cyclopropyl | CC(=O)NCC(C)(C)C1CC1 | [CH2]NC(C)=O + C[C](C)C1CC1 | 333.4 |
| methylsulfonyl | CC(=O)NCC(C)(C)S(C)(=O)=O | [CH2]NC(C)=O + C[C](C)S(C)(=O)=O | 348.7 |
| bromo | CC(=O)NCC(C)(C)Br | [CH2]NC(C)=O + C[C](C)Br | 350.5 |

| substituent | molecule | product | bond dissociation enthalpy (kJ/mol) |
| --- | --- | --- | --- |
| phenyl | O=[N+]([O-])c1cccc(-c2ccccc2)n1 | O=[N+]([O-])c1cc[c]c(-c2ccccc2)n1 + [H] | 471.5 |
| ethyl | CCc1cccc([N+](=O)[O-])n1 | CCc1[c]ccc([N+](=O)[O-])n1 + [H] | 476.3 |
| cyclopropyl | O=[N+]([O-])c1cccc(C2CC2)n1 | O=[N+]([O-])c1cc[c]c(C2CC2)n1 + [H] | 477.1 |
| acetamido | CC(=O)Nc1cccc([N+](=O)[O-])n1 | CC(=O)Nc1[c]ccc([N+](=O)[O-])n1 + [H] | 480.8 |
| ethynyl | C#Cc1cccc([N+](=O)[O-])n1 | C#Cc1[c]ccc([N+](=O)[O-])n1 + [H] | 481.3 |
| hydroxy | O=[N+]([O-])c1cccc(O)n1 | O=[N+]([O-])c1cc[c]c(O)n1 + [H] | 484.8 |
| nitro | O=[N+]([O-])c1cccc([N+](=O)[O-])n1 | O=[N+]([O-])c1[c]ccc([N+](=O)[O-])n1 + [H] | 487.2 |
| methylsulfonyl | CS(=O)(=O)c1cccc([N+](=O)[O-])n1 | CS(=O)(=O)c1[c]ccc([N+](=O)[O-])n1 + [H] | 489.2 |